Electron affinities of radicals, computed (gas phase, 298.15 K, ±2 kJ/mol)

radical,anion,electron affinity (kJ/mol)
C[C](CC(C)(C)C)S(C)(=O)=O,C[C-](CC(C)(C)C)S(C)(=O)=O,178.8
[CH2]S(=O)(=O)C(C)CC(C)(C)C,[CH2-]S(=O)(=O)C(C)CC(C)(C)C,218.2